# Isomers, computed (gas phase, 298.15 K)

## C7H14N2O2 (±0.009 eV)

isomer	enthalpy above the lowest of these (eV)
CC(C)/C=C\N(C)C[N+](=O)[O-]	0.184
CC(C)/C=C/N(C)C[N+](=O)[O-]	0.000

## C13H20BrN3O2S (±0.013 eV)

isomer	enthalpy above the lowest of these (eV)
CC(C)(c1nnsn1)[C@H](Br)O[C@H]1CCO[C@H]2CC[C@@H]2C1	0.127
CC(C)(c1nnsn1)[C@H](Br)O[C@H]1CCO[C@@H]2CC[C@H]2C1	0.122
CC(C)(c1nnsn1)[C@H](Br)O[C@H]1CCO[C@@H]2CC[C@@H]2C1	0.016
CC(C)(c1nnsn1)[C@H](Br)O[C@H]1CCO[C@H]2CC[C@H]2C1	0.000

## C15H18N2O3 (±0.013 eV)

isomer	enthalpy above the lowest of these (eV)
C#C[C@H]1CN[C@]2(C(C)=O)C[C@@H](C#C)[C@H](C)C[C@@]12[N+](=O)[O-]	0.308
C#C[C@H]1CN[C@@]2(C(C)=O)C[C@@H](C#C)[C@@H](C)C[C@]12[N+](=O)[O-]	0.273
C#C[C@H]1CN[C@@]2(C(C)=O)C[C@@H](C#C)[C@H](C)C[C@]12[N+](=O)[O-]	0.086
C#C[C@H]1CN[C@]2(C(C)=O)C[C@@H](C#C)[C@H](C)C[C@]12[N+](=O)[O-]	0.000

## C9H12N2O3 (±0.01 eV)

isomer	enthalpy above the lowest of these (eV)
CN(CO)c1c(O)cccc1/C=N\O	0.069
CN(CO)c1c(O)cccc1/C=N/O	0.000

## C9H9F (±0.009 eV)

isomer	enthalpy above the lowest of these (eV)
C#C/C=C/C=C\C=C/CF	0.147
C#C/C=C/C=C/C=C\CF	0.073
C#C/C=C/C=C\C=C\CF	0.067
C#C/C=C/C=C/C=C/CF	0.000

## C11H14N2O (±0.03 eV)

isomer	enthalpy above the lowest of these (eV)
CN(/C=C/c1ccncc1)C[C@H]1CO1	2.326
C=CO[C@H](/C=C/c1ccncc1)CN	1.823
C=C[C@H](CO)N/C=C/c1ccncc1	1.617
COC/N=C/C=C/c1ccc(N)cc1	1.401
CN(/C=C/c1ccc(N)cc1)CC=O	1.194
NC[C@H](C=O)/C=C/c1ccc(N)cc1	0.827
CN(/C=C/c1ccccc1)CC(N)=O	0.294
CC(=O)NC/C=C/c1ccc(N)cc1	0.000

## C11H14O2S (±0.01 eV)

isomer	enthalpy above the lowest of these (eV)
CC/C=C\c1cccc(S(C)(=O)=O)c1	0.074
CC/C=C/c1cccc(S(C)(=O)=O)c1	0.000

## C2H4N6OS (±0.02 eV)

isomer	enthalpy above the lowest of these (eV)
O/N=C\NNc1nnns1	0.520
NN/C(=N\O)c1nnsn1	0.000